Calculated positions (bohr), relaxed molecules. Atoms in the order of the SMILES, hydrogens last

C[S@](=O)C[SiH2]F

Bonds of each atom but hydrogen, with their lengths:
C1: S2 3.393, H7 2.056, H8 2.057, H9 2.055
S2: C1 3.393, O3 2.826, C4 3.390
O3: S2 2.826
C4: S2 3.390, Si5 3.570, H10 2.060, H11 2.060
Si5: C4 3.570, F6 3.028, H12 2.763, H13 2.770
F6: Si5 3.028

Angles: C1–S2–O3 107°, C1–S2–C4 98°, O3–S2–C4 102°, S2–C4–Si5 105°, C4–Si5–F6 104°

atom x y z
C1 2.813 0.333 2.330
S2 0.974 2.508 0.486
O3 -1.517 2.767 1.795
C4 0.231 0.407 -2.069
Si5 -2.841 -1.160 -1.144
F6 -3.171 -3.349 -3.210
H7 1.740 -1.396 2.627
H8 4.586 -0.039 1.356
H9 3.177 1.260 4.127
H10 -0.042 1.545 -3.764
H11 1.747 -0.942 -2.424
H12 -5.031 0.502 -1.416
H13 -2.668 -2.439 1.307

CC(C)/C=N/OC(=O)CC(N)=O

Bonds of each atom but hydrogen, with their lengths:
C1: C2 2.885, H13 2.063, H14 2.057, H15 2.059
C2: C1 2.885, C3 2.885, C4 2.820, H16 2.060
C3: C2 2.885, H17 2.057, H18 2.062, H19 2.058
C4: C2 2.820, N5 2.405, H20 2.060
N5: C4 2.405, O6 2.700
O6: N5 2.700, C7 2.562
C7: O6 2.562, O8 2.267, C9 2.849
O8: C7 2.267
C9: C7 2.849, C10 2.883, H21 2.050, H22 2.064
C10: C9 2.883, N11 2.553, O12 2.297
N11: C10 2.553, H23 1.903, H24 1.894
O12: C10 2.297

Angles: C1–C2–C3 111°, C1–C2–C4 110°, C3–C2–C4 110°, C2–C4–N5 119°, C4–N5–O6 108°, N5–O6–C7 113°, O6–C7–O8 125°, O6–C7–C9 109°, O8–C7–C9 126°, C7–C9–C10 116°, C9–C10–N11 116°, C9–C10–O12 120°, N11–C10–O12 124°

atom x y z
C1 -5.285 2.782 3.919
C2 -2.968 3.565 2.388
C3 -1.470 5.621 3.749
C4 -1.320 1.321 1.938
N5 -0.920 0.579 -0.314
O6 0.689 -1.587 -0.219
C7 1.304 -2.455 -2.550
O8 0.645 -1.514 -4.504
C9 2.886 -4.807 -2.268
C10 5.091 -5.093 -4.103
N11 4.689 -4.251 -6.479
O12 7.020 -6.137 -3.421
H13 -4.726 2.017 5.751
H14 -6.386 1.352 2.932
H15 -6.493 4.414 4.258
H16 -3.570 4.259 0.544
H17 -2.663 7.263 4.082
H18 -0.797 4.943 5.576
H19 0.159 6.215 2.641
H20 -0.479 0.343 3.544
H21 3.636 -4.963 -0.367
H22 1.623 -6.409 -2.581
H23 3.187 -3.139 -6.836
H24 6.150 -4.319 -7.683

CCNC(=O)NC(C)(C)C

Bonds of each atom but hydrogen, with their lengths:
C1: C2 2.872, H11 2.059, H12 2.055, H13 2.061
C2: C1 2.872, N3 2.748, H14 2.055, H15 2.060
N3: C2 2.748, C4 2.611, H16 1.901
C4: N3 2.611, O5 2.305, N6 2.598
O5: C4 2.305
N6: C4 2.598, C7 2.776, H17 1.902
C7: N6 2.776, C8 2.879, C9 2.882, C10 2.887
C8: C7 2.879, H18 2.057, H19 2.063, H20 2.060
C9: C7 2.882, H21 2.060, H22 2.060, H23 2.053
C10: C7 2.887, H24 2.059, H25 2.062, H26 2.055

Angles: C1–C2–N3 114°, C2–N3–C4 118°, N3–C4–O5 122°, N3–C4–N6 114°, O5–C4–N6 124°, C4–N6–C7 123°, N6–C7–C8 106°, N6–C7–C9 110°, N6–C7–C10 111°, C8–C7–C9 109°, C8–C7–C10 110°, C9–C7–C10 111°

atom x y z
C1 5.144 0.534 4.858
C2 5.139 2.056 2.423
N3 2.623 2.492 1.408
C4 1.403 0.502 0.239
O5 2.490 -1.452 -0.319
N6 -1.112 0.952 -0.230
C7 -2.683 -0.718 -1.795
C8 -5.264 0.548 -1.954
C9 -2.952 -3.284 -0.510
C10 -1.581 -1.022 -4.446
H11 7.069 0.260 5.535
H12 4.300 -1.312 4.537
H13 4.079 1.500 6.335
H14 6.208 1.070 0.971
H15 6.015 3.898 2.709
H16 1.512 3.650 2.427
H17 -1.609 2.787 -0.274
H18 -6.545 -0.613 -3.069
H19 -5.126 2.394 -2.864
H20 -6.072 0.790 -0.075
H21 -4.199 -4.487 -1.625
H22 -3.769 -3.056 1.367
H23 -1.124 -4.201 -0.334
H24 -2.810 -2.219 -5.584
H25 -1.426 0.813 -5.373
H26 0.285 -1.879 -4.354

O=C(Cc1ccc(F)cc1)NCO

Bonds of each atom but hydrogen, with their lengths:
O1: C2 2.310
C2: O1 2.310, C3 2.876, N11 2.557
C3: C2 2.876, C4 2.838, H14 2.061, H15 2.060
C4: C3 2.838, C5 2.638, C10 2.635
C5: C4 2.638, C6 2.626, H16 2.046
C6: C5 2.626, C7 2.615, H17 2.040
C7: C6 2.615, F8 2.535, C9 2.613
F8: C7 2.535
C9: C7 2.613, C10 2.627, H18 2.040
C10: C4 2.635, C9 2.627, H19 2.045
N11: C2 2.557, C12 2.734, H20 1.898
C12: N11 2.734, O13 2.649, H21 2.058, H22 2.051
O13: C12 2.649, H23 1.820

Angles: O1–C2–C3 121°, O1–C2–N11 122°, C3–C2–N11 117°, C2–C3–C4 116°, C3–C4–C5 121°, C3–C4–C10 121°, C5–C4–C10 119°, C4–C5–C6 121°, C5–C6–C7 118°, C6–C7–F8 119°, C6–C7–C9 122°, F8–C7–C9 119°, C7–C9–C10 118°, C4–C10–C9 121°, C2–N11–C12 118°, N11–C12–O13 113°

atom x y z
O1 2.512 -5.357 0.236
C2 1.620 -3.226 0.246
C3 2.159 -1.390 -1.901
C4 0.826 1.112 -1.776
C5 -1.615 1.380 -2.741
C6 -2.904 3.661 -2.570
C7 -1.710 5.679 -1.413
F8 -2.937 7.890 -1.239
C9 0.707 5.495 -0.436
C10 1.960 3.194 -0.626
N11 0.142 -2.399 2.162
C12 -0.541 -4.168 4.131
O13 -2.010 -6.184 3.239
H14 4.204 -1.131 -1.923
H15 1.679 -2.394 -3.635
H16 -2.521 -0.218 -3.642
H17 -4.790 3.890 -3.312
H18 1.569 7.121 0.444
H19 3.852 3.019 0.131
H20 -0.837 -0.788 1.940
H21 1.197 -4.860 4.988
H22 -1.660 -3.168 5.529
H23 -0.908 -7.160 2.169

C=CCC(=O)OOC

Bonds of each atom but hydrogen, with their lengths:
C1: C2 2.514, H9 2.045, H10 2.040
C2: C1 2.514, C3 2.832, H11 2.046
C3: C2 2.832, C4 2.854, H12 2.065, H13 2.056
C4: C3 2.854, O5 2.259, O6 2.578
O5: C4 2.259
O6: C4 2.578, O7 2.723
O7: O6 2.723, C8 2.682
C8: O7 2.682, H14 2.058, H15 2.056, H16 2.055

Angles: C1–C2–C3 123°, C2–C3–C4 111°, C3–C4–O5 126°, C3–C4–O6 109°, O5–C4–O6 125°, C4–O6–O7 111°, O6–O7–C8 107°

atom x y z
C1 4.883 1.910 -1.784
C2 3.863 0.618 0.116
C3 2.199 -1.643 -0.257
C4 -0.283 -1.317 1.113
O5 -0.548 -0.618 3.245
O6 -2.202 -1.946 -0.490
O7 -4.600 -1.897 0.800
C8 -5.559 0.594 0.541
H9 4.553 1.378 -3.731
H10 6.079 3.527 -1.440
H11 4.197 1.181 2.054
H12 3.077 -3.320 0.568
H13 1.871 -2.011 -2.253
H14 -4.370 1.943 1.541
H15 -5.745 1.098 -1.444
H16 -7.413 0.505 1.424

C=C(C)CC(=O)NC

Bonds of each atom but hydrogen, with their lengths:
C1: C2 2.523, H9 2.044, H10 2.046
C2: C1 2.523, C3 2.832, C4 2.841
C3: C2 2.832, H11 2.062, H12 2.055, H13 2.064
C4: C2 2.841, C5 2.879, H14 2.063, H15 2.058
C5: C4 2.879, O6 2.304, N7 2.560
O6: C5 2.304
N7: C5 2.560, C8 2.732, H16 1.898
C8: N7 2.732, H17 2.060, H18 2.053, H19 2.052

Angles: C1–C2–C3 123°, C1–C2–C4 122°, C3–C2–C4 116°, C2–C4–C5 114°, C4–C5–O6 122°, C4–C5–N7 115°, O6–C5–N7 123°, C5–N7–C8 122°

atom x y z
C1 1.475 -2.068 -3.671
C2 1.152 0.133 -2.481
C3 -0.633 2.124 -3.415
C4 2.542 0.750 -0.081
C5 0.855 0.830 2.251
O6 1.137 2.397 3.917
N7 -0.913 -1.018 2.363
C8 -2.658 -1.207 4.456
H9 0.450 -2.509 -5.384
H10 2.795 -3.467 -2.974
H11 0.394 3.859 -3.845
H12 -1.626 1.511 -5.106
H13 -2.024 2.596 -1.965
H14 4.024 -0.642 0.268
H15 3.428 2.603 -0.203
H16 -1.122 -2.137 0.844
H17 -4.351 -0.073 4.151
H18 -3.201 -3.169 4.721
H19 -1.721 -0.520 6.147